Deprotonation enthalpies, calculated (gas phase, 298.15 K, ±2 kJ/mol):

O=S(=O)(O)Oc1ccc(F)cc1:

ion formed: atom | deprotonation enthalpy (kJ/mol)
- O=S(=O)([O-])Oc1ccc(F)cc1: O | 1270

O=[N+]([O-])Nc1ccc(-c2ccccc2)cc1:

- O=[N+]([O-])[N-]c1ccc(-c2ccccc2)cc1: N | 1378

O=[N+]([O-])Nc1ccc(C2CC2)cc1:

- O=[N+]([O-])[N-]c1ccc(C2CC2)cc1: N | 1393

O=[N+]([O-])Oc1ccc(S)cc1:

- O=[N+]([O-])Oc1ccc([S-])cc1: S | 1380